## Geometry and vibrations (calculated, isolated molecules, Å, at the energy minimum)

### C[C@@H]1CC[C@@H](CCO)[C@H](N[C@@H]2OCC[C@@H]2S(N)(=O)=O)C1, C13H26N2O4S

46
C[C@@H]1CC[C@@H](CCO)[C@H](N[C@@H]2OCC[C@@H]2S(N)(=O)=O)C1 C13H26N2O4S
C -3.9058 1.8277 0.9113
C -2.7222 1.6146 -0.0198
C -3.0782 0.6874 -1.1754
C -1.8884 0.4356 -2.0927
C -0.6885 -0.1347 -1.3327
C 0.5132 -0.4107 -2.2370
C 0.2322 -1.2865 -3.4448
O -0.2874 -0.4760 -4.4928
C -0.3279 0.8254 -0.1919
N 0.9135 0.4416 0.4973
C 0.9345 -0.8204 1.1807
O 0.1460 -0.8831 2.3714
C 1.0106 -0.7583 3.4951
C 2.2283 -1.5805 3.1149
C 2.3635 -1.2740 1.6167
S 3.6689 -0.0728 1.3853
N 3.7359 0.2649 -0.2064
O 4.8980 -0.7183 1.7173
O 3.2603 1.1169 2.0670
C -1.5246 1.0464 0.7334
H -3.6528 2.5096 1.7233
H -4.2145 0.8793 1.3548
H -4.7604 2.2407 0.3746
H -2.4317 2.5837 -0.4432
H -3.9089 1.1049 -1.7484
H -3.4274 -0.2656 -0.7619
H -1.5872 1.3702 -2.5762
H -2.1697 -0.2415 -2.8977
H -1.0103 -1.0889 -0.8944
H 0.9331 0.5334 -2.5970
H 1.2924 -0.8976 -1.6474
H 1.1588 -1.7657 -3.7720
H -0.4792 -2.0769 -3.1789
H -0.4235 -1.0286 -5.2638
H -0.0918 1.7869 -0.6638
H 1.2111 1.1803 1.1246
H 0.5133 -1.5647 0.5073
H 1.2822 0.2868 3.6628
H 0.4787 -1.1393 4.3624
H 3.1242 -1.3274 3.6777
H 2.0199 -2.6405 3.2485
H 2.6848 -2.1435 1.0461
H 4.2059 -0.4600 -0.7288
H 2.8091 0.5027 -0.5519
H -1.2335 1.7178 1.5458
H -1.8042 0.0987 1.2008

Vibrational wavenumbers, cm⁻¹: 21, 29, 51, 56, 80, 93, 108, 128, 137, 153, 187, 196, 220, 235, 247, 253, 257, 277, 295, 312, 357, 372, 390, 399, 414, 444, 455, 474, 502, 526, 536, 550, 579, 628, 636, 685, 740, 777, 793, 807, 819, 859, 882, 893, 903, 924, 938, 940, 952, 959, 974, 981, 1018, 1036, 1044, 1048, 1079, 1088, 1096, 1098, 1106, 1118, 1123, 1140, 1150, 1170, 1193, 1196, 1211, 1214, 1223, 1233, 1259, 1266, 1280, 1287, 1293, 1307, 1313, 1325, 1328, 1346, 1350, 1355, 1365, 1380, 1384, 1388, 1395, 1404, 1405, 1409, 1413, 1422, 1458, 1479, 1483, 1488, 1496, 1498, 1504, 1506, 1528, 1528, 1534, 1582, 2980, 2992, 2993, 3001, 3007, 3022, 3024, 3027, 3027, 3039, 3042, 3065, 3075, 3076, 3077, 3089, 3100, 3101, 3104, 3107, 3128, 3137, 3448, 3512, 3619, 3852
Zero-point energy: 1061.1 kJ/mol
Entropy at 298.15 K (vibrations below 60 cm^-1 counted as 60): 619.0 J/(mol K)
Rotational constants (GHz): 0.428, 0.204, 0.156

### C[C@@H]1CC[C@@H](CCO)[C@H](N[C@@H]2OCC[C@H]2S(N)(=O)=O)C1, C13H26N2O4S

46
C[C@@H]1CC[C@@H](CCO)[C@H](N[C@@H]2OCC[C@H]2S(N)(=O)=O)C1 C13H26N2O4S
C -2.3076 -3.0446 2.6329
C -1.9584 -2.5224 1.2474
C -0.8426 -3.3433 0.6089
C -0.4659 -2.7980 -0.7618
C -0.0571 -1.3259 -0.7047
C 0.3576 -0.7910 -2.0808
C 1.8634 -0.7912 -2.2738
O 2.2540 -0.0741 -3.4475
C -1.1920 -0.5033 -0.0811
N -0.8930 0.9324 -0.1132
C 0.3021 1.3911 0.5183
O 0.3038 1.3326 1.9580
C 0.1259 2.6473 2.4633
C 0.9202 3.5244 1.5128
C 0.5798 2.8694 0.1741
S 1.9147 3.0988 -0.9831
N 1.3149 2.5856 -2.4074
O 2.1196 4.5112 -1.0769
O 2.9736 2.2179 -0.5952
C -1.5503 -1.0529 1.3006
H -2.6061 -4.0926 2.5961
H -3.1241 -2.4744 3.0766
H -1.4445 -2.9642 3.2959
H -2.8454 -2.6086 0.6078
H 0.0334 -3.3145 1.2659
H -1.1458 -4.3895 0.5309
H 0.3489 -3.3830 -1.1948
H -1.3195 -2.8969 -1.4411
H 0.8039 -1.2634 -0.0277
H -0.1124 -1.3911 -2.8666
H 0.0031 0.2327 -2.1959
H 2.3526 -0.2668 -1.4533
H 2.2638 -1.8081 -2.3026
H 1.8333 -0.4860 -4.2048
H -2.0669 -0.6259 -0.7318
H -1.6949 1.4710 0.1881
H 1.1281 0.7603 0.2020
H -0.9352 2.9251 2.4604
H 0.4879 2.6651 3.4876
H 1.9846 3.4237 1.7232
H 0.6488 4.5759 1.5409
H -0.2976 3.3223 -0.2877
H 1.2148 3.3477 -3.0601
H 1.7779 1.7664 -2.7951
H -2.3598 -0.4545 1.7291
H -0.6915 -0.9347 1.9662

Vibrational wavenumbers, cm⁻¹: 22, 48, 68, 74, 76, 88, 122, 139, 146, 164, 174, 180, 213, 237, 253, 267, 271, 282, 286, 322, 329, 334, 391, 397, 414, 441, 459, 473, 481, 491, 522, 567, 601, 612, 633, 651, 655, 709, 782, 792, 847, 859, 881, 893, 922, 930, 935, 944, 964, 972, 977, 997, 1024, 1039, 1058, 1069, 1074, 1081, 1089, 1092, 1106, 1122, 1129, 1137, 1144, 1166, 1183, 1190, 1201, 1211, 1217, 1238, 1262, 1270, 1278, 1285, 1304, 1308, 1321, 1335, 1341, 1345, 1353, 1367, 1372, 1380, 1385, 1389, 1391, 1400, 1406, 1409, 1413, 1422, 1437, 1484, 1492, 1492, 1499, 1504, 1506, 1509, 1520, 1529, 1531, 1624, 2986, 2987, 2992, 2999, 3009, 3013, 3019, 3020, 3027, 3027, 3061, 3067, 3074, 3075, 3087, 3094, 3101, 3106, 3108, 3122, 3132, 3145, 3432, 3529, 3628, 3837
Zero-point energy: 1061.1 kJ/mol
Entropy at 298.15 K (vibrations below 60 cm^-1 counted as 60): 616.5 J/(mol K)
Rotational constants (GHz): 0.468, 0.219, 0.162

### C[C@@H]1CC[C@H](CCO)[C@@H]1OC(F)(F)F, C9H15F3O2

29
C[C@@H]1CC[C@H](CCO)[C@@H]1OC(F)(F)F C9H15F3O2
C 1.4723 0.9611 -2.5820
C 0.6799 1.1394 -1.3013
C 1.5398 1.4021 -0.0532
C 0.7187 0.8788 1.1474
C -0.5784 0.3030 0.5480
C -1.2032 -0.8325 1.3408
C -1.6216 -0.4056 2.7304
O -2.5844 0.6353 2.5981
C -0.1804 -0.0445 -0.8791
O 0.6623 -1.2335 -0.8464
C 0.2626 -2.2566 -1.5952
F 0.1801 -1.9523 -2.8990
F 1.1326 -3.2452 -1.4598
F -0.9475 -2.7199 -1.2459
H 0.8210 0.7776 -3.4359
H 2.1605 0.1218 -2.4932
H 2.0582 1.8564 -2.7888
H -0.0199 1.9711 -1.4259
H 2.4763 0.8510 -0.1419
H 1.7929 2.4569 0.0377
H 1.2651 0.0895 1.6656
H 0.5038 1.6580 1.8765
H -1.3137 1.1064 0.4639
H -0.4901 -1.6544 1.4290
H -2.0801 -1.2159 0.8154
H -0.7540 -0.0513 3.2950
H -2.0495 -1.2579 3.2640
H -2.8759 0.8922 3.4735
H -1.0274 -0.2312 -1.5377

Vibrational wavenumbers, cm⁻¹: 44, 50, 61, 83, 91, 112, 162, 190, 212, 217, 246, 264, 301, 371, 412, 438, 465, 498, 542, 578, 616, 646, 654, 707, 810, 835, 862, 890, 906, 947, 949, 972, 1005, 1019, 1033, 1053, 1095, 1111, 1135, 1152, 1173, 1181, 1207, 1217, 1253, 1256, 1269, 1281, 1297, 1308, 1321, 1327, 1338, 1356, 1375, 1394, 1415, 1416, 1425, 1456, 1483, 1493, 1504, 1510, 1516, 1531, 3010, 3029, 3039, 3040, 3048, 3055, 3057, 3062, 3094, 3096, 3101, 3114, 3115, 3124, 3862
Zero-point energy: 633.3 kJ/mol
Entropy at 298.15 K (vibrations below 60 cm^-1 counted as 60): 504.9 J/(mol K)
Rotational constants (GHz): 0.892, 0.492, 0.365

### C[C@@H]1CC[C@H](CCO)[C@H]1OC(F)(F)F, C9H15F3O2

29
C[C@@H]1CC[C@H](CCO)[C@H]1OC(F)(F)F C9H15F3O2
C -1.8420 -1.6402 1.8829
C -0.6357 -0.8013 1.5090
C -0.6982 0.6549 1.9956
C 0.0950 1.4924 0.9613
C 0.6182 0.4893 -0.0772
C 0.8187 1.0581 -1.4704
C 1.8300 2.1914 -1.5041
O 3.1000 1.8090 -0.9947
C -0.4029 -0.6321 0.0164
O 0.1067 -1.8500 -0.5737
C -0.6163 -2.3761 -1.5599
F -0.0161 -3.4760 -1.9822
F -1.8614 -2.6994 -1.1818
F -0.7507 -1.5480 -2.6080
H -1.7510 -2.6574 1.5056
H -1.9533 -1.6901 2.9656
H -2.7543 -1.2057 1.4710
H 0.2692 -1.2725 1.9031
H -1.7378 0.9830 2.0354
H -0.2968 0.7502 3.0024
H -0.5626 2.2164 0.4756
H 0.9093 2.0536 1.4143
H 1.5673 0.0771 0.2749
H 1.1427 0.2647 -2.1495
H -0.1345 1.4328 -1.8573
H 1.9233 2.5794 -2.5217
H 1.5009 3.0121 -0.8687
H 3.4651 1.1382 -1.5747
H -1.3326 -0.3537 -0.4892

Vibrational wavenumbers, cm⁻¹: 37, 45, 57, 72, 76, 108, 152, 180, 211, 248, 264, 287, 306, 370, 401, 408, 462, 478, 506, 575, 605, 633, 655, 683, 793, 823, 878, 893, 901, 936, 941, 968, 1018, 1034, 1073, 1087, 1105, 1111, 1148, 1160, 1173, 1181, 1184, 1218, 1239, 1263, 1280, 1300, 1307, 1324, 1328, 1337, 1342, 1375, 1383, 1397, 1416, 1420, 1424, 1442, 1483, 1496, 1502, 1509, 1517, 1522, 3015, 3030, 3031, 3034, 3036, 3042, 3052, 3058, 3068, 3099, 3102, 3108, 3118, 3124, 3840
Zero-point energy: 632.9 kJ/mol
Entropy at 298.15 K (vibrations below 60 cm^-1 counted as 60): 508.5 J/(mol K)
Rotational constants (GHz): 0.825, 0.499, 0.348

### C[C@@H]1CC[C@H](CCO)C[C@]1(F)NCC(=O)c1cnncn1, C14H21FN4O2

42
C[C@@H]1CC[C@H](CCO)C[C@]1(F)NCC(=O)c1cnncn1 C14H21FN4O2
C -1.5593 2.5271 -1.0944
C -0.3398 2.0390 -0.3181
C 0.9640 2.2770 -1.0870
C 1.1167 1.3501 -2.2884
C 1.0425 -0.1204 -1.8805
C 1.2042 -1.0213 -3.1026
C 1.4344 -2.4905 -2.8142
O 0.2147 -3.0854 -2.3777
C -0.2636 -0.3765 -1.1316
C -0.4496 0.5606 0.0458
F 0.6773 0.3144 0.9199
N -1.6438 0.2340 0.7325
C -1.9239 0.9428 1.9677
C -0.8438 0.8657 3.0343
O -0.3987 1.8472 3.5850
C -0.3597 -0.4981 3.4480
C 0.8079 -0.6373 4.2045
N 1.2493 -1.8259 4.5884
N 0.5379 -2.9043 4.2448
C -0.5682 -2.7255 3.5354
N -1.0671 -1.5603 3.1002
H -1.6721 2.0025 -2.0421
H -2.4775 2.3806 -0.5298
H -1.4522 3.5895 -1.3127
H -0.2787 2.5966 0.6198
H 0.9971 3.3199 -1.4074
H 1.8063 2.1218 -0.4116
H 0.3363 1.5534 -3.0285
H 2.0709 1.5455 -2.7819
H 1.8720 -0.3228 -1.1952
H 2.0659 -0.6662 -3.6745
H 0.3317 -0.9265 -3.7553
H 1.7853 -2.9863 -3.7231
H 2.2079 -2.6010 -2.0473
H 0.3638 -4.0252 -2.2650
H -0.3055 -1.4030 -0.7686
H -1.1087 -0.2458 -1.8108
H -1.7117 -0.7640 0.8743
H -2.1025 1.9995 1.7783
H -2.8355 0.5186 2.3905
H 1.3903 0.2241 4.4945
H -1.1144 -3.6235 3.2844

Vibrational wavenumbers, cm⁻¹: 18, 27, 37, 45, 70, 96, 98, 115, 151, 156, 179, 189, 215, 223, 257, 261, 284, 318, 328, 344, 352, 368, 385, 423, 434, 449, 473, 495, 498, 526, 562, 574, 651, 667, 698, 733, 757, 800, 802, 815, 838, 864, 869, 926, 935, 944, 956, 977, 986, 987, 995, 1010, 1029, 1050, 1065, 1077, 1099, 1106, 1120, 1137, 1141, 1146, 1171, 1199, 1211, 1221, 1224, 1251, 1266, 1268, 1290, 1318, 1320, 1327, 1338, 1343, 1351, 1364, 1369, 1378, 1394, 1400, 1409, 1418, 1431, 1460, 1468, 1471, 1474, 1480, 1488, 1502, 1505, 1517, 1527, 1532, 1567, 1601, 1764, 3002, 3016, 3019, 3026, 3039, 3046, 3047, 3049, 3054, 3064, 3066, 3072, 3091, 3109, 3119, 3124, 3130, 3208, 3222, 3558, 3854
Zero-point energy: 925.1 kJ/mol
Entropy at 298.15 K (vibrations below 60 cm^-1 counted as 60): 612.2 J/(mol K)
Rotational constants (GHz): 0.421, 0.222, 0.170

### C[C@@H]1CC[C@H](CCc2ccccc2)CCS1, C15H22S

38
C[C@@H]1CC[C@H](CCc2ccccc2)CCS1 C15H22S
C -3.8197 -1.6981 -0.2088
C -2.9065 -0.5361 -0.5793
C -1.5120 -1.0023 -0.9971
C -0.5881 -1.5055 0.1163
C 0.0381 -0.3796 0.9542
C 1.4945 -0.6724 1.3206
C 2.4674 -0.6936 0.1367
C 2.4739 0.5966 -0.6383
C 1.9344 0.6658 -1.9214
C 1.9054 1.8675 -2.6231
C 2.4187 3.0226 -2.0463
C 2.9633 2.9664 -0.7666
C 2.9895 1.7636 -0.0713
C -0.7322 -0.0698 2.2395
C -2.2522 -0.0654 2.1206
S -2.9153 0.7889 0.6708
H -4.8062 -1.3396 0.0771
H -3.4194 -2.2868 0.6157
H -3.9237 -2.3681 -1.0636
H -3.3513 -0.0213 -1.4344
H -1.6512 -1.8000 -1.7339
H -1.0050 -0.1819 -1.5095
H -1.1076 -2.2185 0.7637
H 0.2087 -2.0772 -0.3630
H 0.0257 0.5261 0.3422
H 1.5481 -1.6320 1.8444
H 1.8314 0.0878 2.0316
H 3.4710 -0.8967 0.5165
H 2.2221 -1.5132 -0.5403
H 1.5329 -0.2319 -2.3754
H 1.4826 1.8999 -3.6176
H 2.3977 3.9573 -2.5880
H 3.3687 3.8596 -0.3120
H 3.4169 1.7286 0.9233
H -0.4616 -0.8041 3.0069
H -0.3972 0.9026 2.6071
H -2.6914 0.4395 2.9805
H -2.6503 -1.0787 2.1224

Vibrational wavenumbers, cm⁻¹: 16, 34, 42, 76, 120, 132, 186, 206, 233, 265, 270, 276, 335, 349, 358, 373, 412, 435, 455, 498, 515, 551, 580, 629, 644, 706, 711, 740, 762, 771, 825, 841, 858, 886, 916, 929, 942, 963, 981, 986, 996, 1004, 1013, 1020, 1035, 1050, 1070, 1090, 1113, 1116, 1133, 1152, 1172, 1182, 1198, 1208, 1217, 1232, 1236, 1253, 1276, 1314, 1323, 1328, 1333, 1336, 1352, 1359, 1379, 1383, 1391, 1404, 1409, 1414, 1467, 1479, 1484, 1487, 1491, 1492, 1501, 1509, 1511, 1533, 1632, 1654, 3002, 3010, 3011, 3023, 3036, 3038, 3039, 3044, 3054, 3063, 3066, 3066, 3071, 3085, 3106, 3114, 3130, 3165, 3166, 3184, 3193, 3207
Zero-point energy: 887.7 kJ/mol
Entropy at 298.15 K (vibrations below 60 cm^-1 counted as 60): 519.9 J/(mol K)
Rotational constants (GHz): 0.788, 0.273, 0.256